Computed geometry (isolated molecules, Å, at the energy minimum)

**CC(C)(C)c1n[nH]c(/C(N)=N\O)c1O, C8H14N4O2**

Rotational constants (GHz): 1.368, 0.444, 0.371

28
C8H14N4O2
H 1.972 -3.625 -0.416
H 0.978 3.892 0.184
C -0.056 2.147 -1.631
H 2.165 2.604 -0.083
H 1.351 2.735 1.472
H -0.283 3.190 -1.854
C 1.219 2.850 0.397
H -1.124 2.250 1.657
C -1.219 2.344 0.575
H -1.470 3.380 0.342
C 0.396 0.513 0.172
C 0.118 -3.152 0.220
C 0.092 1.959 -0.117
N -0.991 -3.801 0.169
C -0.397 -0.615 -0.147
O -2.103 -2.936 0.351
C 0.313 -1.716 0.303
H -0.860 1.527 -2.025
N 1.466 -1.205 0.832
H 2.148 -1.713 1.364
N 1.287 -3.913 0.267
N 1.516 0.127 0.782
H -2.038 1.708 0.242
H 0.870 1.881 -2.142
H 1.088 -4.900 0.197
H -2.838 -3.550 0.316
H -2.029 -1.407 -0.613
O -1.570 -0.576 -0.813

**O=C(Nc1ccccn1)[C@H]1CC[C@H]2Cc3cnncc3C[C@@H]2C1, C18H20N4O**

Rotational constants (GHz): 0.730, 0.102, 0.099

43
C18H20N4O
H -2.246 0.831 -1.583
C 1.200 1.006 -1.241
H -1.237 2.267 -1.622
C -1.245 -3.912 -1.267
N 3.785 3.016 4.066
C -3.274 -4.387 -3.029
C -1.752 -2.942 -2.134
H 1.344 1.995 -1.688
C 1.373 2.296 2.902
C 0.038 1.901 2.339
C 1.519 2.704 4.233
H 4.651 2.635 2.266
C 2.527 2.265 2.143
H 3.393 1.260 0.472
H -4.073 -4.534 -3.744
H 2.625 2.786 0.091
H -1.782 -1.066 -2.860
H -0.738 2.560 2.734
H -3.321 -6.396 -2.277
H -1.365 0.270 0.687
C -1.301 1.248 -1.230
H -0.440 -3.671 -0.595
H 0.656 2.757 4.886
N 2.667 3.051 4.799
H -1.458 -5.951 -0.663
H 2.033 0.381 -1.566
N -2.742 -3.164 -2.999
C -0.270 -1.037 -1.478
C -1.820 -5.172 -1.319
O 0.425 -1.638 -0.679
H -0.205 0.892 2.690
H -2.132 1.850 0.666
C -1.275 1.287 0.291
H 1.238 0.155 0.721
C 0.018 1.902 0.815
C 3.706 2.640 2.797
N -1.284 -1.625 -2.187
H -0.109 0.544 -2.874
C 2.519 1.877 0.692
C 1.241 1.155 0.279
H 0.076 2.942 0.463
C -2.853 -5.426 -2.213
C -0.113 0.447 -1.784